**Isomers of C5H9ClO, computed (isolated molecules, 298.15 K, ±0.17 kcal/mol)**

| isomer | ΔH relative to the lowest isomer listed (kcal/mol) |
| --- | --- |
| CO[C@@H]1C[C@H]1CCl | 0.0 |
| CO[C@@H]1C[C@@H]1CCl | 0.4 |